**Acidities of Nc1cscc1N (computed, isolated molecules, 298.15 K, ±0.4 kcal/mol)**

ion formed	atom	deprotonation enthalpy (kcal/mol)
[NH-]c1cscc1N	N	365.5